**Acidities, calculated (gas phase, 298.15 K, machine-learned potential, ±0.02 eV)**

C#CCC(=O)N=C:

| ion formed | atom | deprotonation enthalpy (eV) |
| --- | --- | --- |
| C#C[CH-]C(=O)N=C | C | 14.940 |
| [C-]#CCC(=O)N=C | C | 15.943 |

C#CCC(=O)N=C[N+](=O)[O-]:

| ion formed | atom | deprotonation enthalpy (eV) |
| --- | --- | --- |
| C#C[CH-]C(=O)N=C[N+](=O)[O-] | C | 14.323 |
| [C-]#CCC(=O)N=C[N+](=O)[O-] | C | 15.583 |